# Computed bond lengths and angles of CC(=O)N(/C=N/O)c1ccnc(Cl)c1 (gas phase, atoms numbered as in the SMILES, hydrogens last)

bond: length (Å)
C1-C2: 1.505
C2=O3: 1.211
C2-N4: 1.397
N4-C5: 1.393
C5=N6: 1.273
N6-O7: 1.404
N4-C8: 1.426
C8:C9: 1.391
C9:C10: 1.384
C10:N11: 1.340
N11:C12: 1.317
C12-Cl13: 1.730
C12:C14: 1.393
C14:C8: 1.383

angle: value (degrees)
C1-C2-O3: 122.9
C1-C2-N4: 116.2
O3-C2-N4: 120.8
C2-N4-C5: 118.4
C2-N4-C8: 122.8
C5-N4-C8: 118.9
N4-C5-N6: 119.6
C5-N6-O7: 109.3
N4-C8-C9: 120.4
N4-C8-C14: 120.2
C9-C8-C14: 119.4
C8-C9-C10: 118.0
C9-C10-N11: 123.7
C10-N11-C12: 116.8